Geometry (computed, isolated molecules, Å, at the energy minimum):

44
C16H23N3O2
H -0.48 -1.93 0.76
H 2.18 2.07 -2.61
C -1.65 2.24 3.58
H 3.80 2.42 -1.99
H 1.36 0.16 1.32
H -1.81 -6.08 -0.05
H 3.43 0.30 -1.37
H 1.60 -0.74 -0.84
H -1.95 1.52 4.35
H -1.69 -3.69 0.63
C 0.80 2.19 0.87
C -1.42 -5.64 -2.11
C 1.48 0.34 -0.79
H -0.94 -2.72 -3.47
C -1.27 -3.02 -1.38
C 2.78 2.19 -1.69
C -1.19 0.32 1.99
H -2.53 2.54 3.03
H -0.89 -0.54 2.60
H -1.21 3.11 4.06
C 0.80 0.67 0.53
H -2.28 0.33 1.96
C -0.65 1.60 2.64
H 0.13 2.79 -1.09
C -1.61 -5.31 -0.77
N 2.80 0.96 -0.92
H 1.68 2.40 1.50
C 0.83 3.13 -0.32
N -0.79 -1.21 0.14
C -1.17 -1.55 -1.11
H 2.91 3.59 -0.08
H -1.48 -6.67 -2.43
H 2.19 4.23 -1.55
C -1.12 -3.46 -2.70
H 0.27 1.38 3.18
C -1.53 -3.98 -0.40
H -1.24 0.76 -0.12
O -1.42 -0.73 -1.99
H 0.44 4.08 0.05
N -1.18 -4.73 -3.07
C 2.22 3.36 -0.90
C -0.64 0.17 0.58
O -0.37 2.54 1.62
H 0.83 0.62 -1.62

Structure: C[C@H]1C[C@H](NC(=O)c2cccnc2)[C@H]2CNCCC[C@H]2O1

44
C16H23N3O2
N 0.73 0.74 0.33
O -2.12 -0.17 -2.36
C 0.99 -1.76 -0.97
H -2.86 -2.44 -1.76
H -0.93 1.13 -3.42
H 1.24 1.16 -1.63
H -1.40 -2.68 -2.70
N 1.77 0.45 4.41
C 2.52 2.67 2.89
H -0.54 2.67 -1.47
H 2.79 3.51 2.27
C -0.85 1.64 -1.34
C -1.77 -2.41 -1.70
H 0.97 -2.63 -1.64
H -3.34 1.62 -3.74
H 0.74 -0.21 2.77
H -2.45 3.04 -3.16
C 1.38 0.59 3.14
N 0.64 -2.11 0.41
H 1.38 -2.68 0.78
C -2.79 2.04 -2.90
H -0.54 -4.11 -1.09
C 0.38 0.75 -1.08
C 2.54 1.42 4.92
H 2.02 -1.40 -0.96
C 2.94 2.54 4.20
C 1.73 1.66 2.33
H -0.49 -3.58 1.35
H -3.46 2.10 -2.05
H -1.51 1.60 -0.48
O 1.49 2.86 0.30
C -1.61 1.16 -2.56
H 0.74 -0.17 0.79
H 0.31 -0.69 -2.65
H 3.56 3.29 4.67
C -1.27 -3.42 -0.65
H 2.85 1.28 5.95
C 1.31 1.81 0.90
C -1.39 -0.97 -1.44
C 0.10 -0.68 -1.58
H -1.70 -0.70 -0.42
H -1.36 -2.10 1.05
H -2.10 -4.04 -0.32
C -0.65 -2.80 0.61

Structure: C[C@H]1C[C@@H](NC(=O)c2cccnc2)[C@H]2CNCCC[C@@H]2O1

39
C10H16N6O6S
O 0.86 2.84 -2.66
H 3.30 -1.13 -2.25
C -1.15 1.30 -1.09
C 1.70 -0.38 -0.99
H -1.33 2.29 -1.49
N -3.64 -2.61 1.60
N -0.69 -0.68 0.79
H 2.86 3.17 -1.67
H 3.50 -1.47 -0.53
H -0.80 0.75 -3.11
H -1.93 1.68 2.58
C -2.44 -2.22 1.20
O 0.04 0.03 3.43
C 1.51 1.98 -2.13
C -0.44 0.43 -2.13
H -0.21 -1.55 0.61
H -4.30 -4.54 1.58
H -2.10 0.86 -0.80
H 3.80 0.15 -1.14
H 1.45 0.11 -3.04
C 3.16 -0.72 -1.24
O 1.38 1.98 2.64
O -2.69 0.10 1.60
N -1.06 2.16 2.79
C -1.97 -0.80 1.24
N -1.67 -3.24 0.76
N -3.55 -3.91 1.38
C 1.09 0.52 -2.09
C 1.54 0.16 0.44
H -0.95 3.00 2.25
O -0.37 1.58 0.08
C 0.12 0.51 0.84
N -2.40 -4.32 0.88
H 1.94 -0.58 1.14
O 2.70 2.22 -1.56
S 0.20 1.17 2.58
H 2.14 1.06 0.56
H 1.14 -1.32 -1.07
H -0.72 -0.61 -2.01

Structure: C[C@H]1C[C@@](NC(=O)c2nn[nH]n2)(S(N)(=O)=O)OCC[C@H]1C(=O)O